Deprotonation enthalpies, computed (gas phase, 298.15 K, ±2 kJ/mol)

**O=C(NCBr)c1cccc(O)c1**

ion formed: atom | deprotonation enthalpy (kJ/mol)
- O=C(NCBr)c1cccc([O-])c1: O | 1412

**C#Cc1cc(O)cc(C#N)c1**

- C#Cc1cc([O-])cc(C#N)c1: O | 1385
- [C-]#Cc1cc(O)cc(C#N)c1: C | 1507